Bond dissociation enthalpies, computed (isolated molecules, 298.15 K, machine-learned potential, ±2 kJ/mol):

**CC(C)(C)c1cnc(S)cn1**

bond  radicals formed                                bond dissociation enthalpy (kJ/mol)
C-C   methyl radical ([CH3]) + C[C](C)c1cnc(S)cn1    314.4
C-S   CC(C)(C)c1cn[c]cn1 + sulfanyl radical ([SH])   354.4
S-H   CC(C)(C)c1cnc([S])cn1 + hydrogen atom ([H])    355.3
C-C   tert-butyl radical (C[C](C)C) + Sc1cn[c]cn1    408.9
C-H   [CH2]C(C)(C)c1cnc(S)cn1 + hydrogen atom ([H])  428.4
C-H   CC(C)(C)c1cnc(S)[c]n1 + hydrogen atom ([H])    445.2
C-H   CC(C)(C)c1[c]nc(S)cn1 + hydrogen atom ([H])    446.5

**CC(C)(C)c1cnc([N+](=O)[O-])cn1**

bond  radicals formed                                           bond dissociation enthalpy (kJ/mol)
C-N   CC(C)(C)c1cn[c]cn1 + O=[N+][O-]                           272.5
C-C   methyl radical ([CH3]) + C[C](C)c1cnc([N+](=O)[O-])cn1    312.2
C-C   tert-butyl radical (C[C](C)C) + O=[N+]([O-])c1cn[c]cn1    413.7
C-H   [CH2]C(C)(C)c1cnc([N+](=O)[O-])cn1 + hydrogen atom ([H])  428.7
C-H   CC(C)(C)c1[c]nc([N+](=O)[O-])cn1 + hydrogen atom ([H])    450.5
C-H   CC(C)(C)c1cnc([N+](=O)[O-])[c]n1 + hydrogen atom ([H])    454.5

**CC(C)c1cnc(-c2ccccc2)cn1**

bond  radicals formed                                     bond dissociation enthalpy (kJ/mol)
C-C   methyl radical ([CH3]) + C[CH]c1cnc(-c2ccccc2)cn1   316.5
C-H   C[C](C)c1cnc(-c2ccccc2)cn1 + hydrogen atom ([H])    356.8
C-C   isopropyl radical (C[CH]C) + [c]1cnc(-c2ccccc2)cn1  414.5
C-H   [CH2]C(C)c1cnc(-c2ccccc2)cn1 + hydrogen atom ([H])  428.5
C-H   CC(C)c1cnc(-c2ccccc2)[c]n1 + hydrogen atom ([H])    439.0
C-H   CC(C)c1[c]nc(-c2ccccc2)cn1 + hydrogen atom ([H])    446.5
C-H   CC(C)c1cnc(-c2[c]cccc2)cn1 + hydrogen atom ([H])    466.3
C-H   CC(C)c1cnc(-c2c[c]ccc2)cn1 + hydrogen atom ([H])    471.9
C-H   CC(C)c1cnc(-c2cc[c]cc2)cn1 + hydrogen atom ([H])    472.3
C-C   CC(C)c1cn[c]cn1 + phenyl radical ([c]1ccccc1)       479.3

**CC(C)c1cnc(C(=O)O)cn1**

bond  radicals formed                                  bond dissociation enthalpy (kJ/mol)
C-C   methyl radical ([CH3]) + C[CH]c1cnc(C(=O)O)cn1   317.5
C-H   C[C](C)c1cnc(C(=O)O)cn1 + hydrogen atom ([H])    355.9
C-C   isopropyl radical (C[CH]C) + O=C(O)c1cn[c]cn1    419.0
C-C   CC(C)c1cn[c]cn1 + O=[C]O                         424.7
C-H   [CH2]C(C)c1cnc(C(=O)O)cn1 + hydrogen atom ([H])  429.1
C-H   CC(C)c1[c]nc(C(=O)O)cn1 + hydrogen atom ([H])    454.7
C-H   CC(C)c1cnc(C(=O)O)[c]n1 + hydrogen atom ([H])    458.0
C-O   CC(C)c1cnc([C]=O)cn1 + hydroxyl radical ([OH])   467.8
O-H   CC(C)c1cnc(C([O])=O)cn1 + hydrogen atom ([H])    470.0

**CC(C)c1cnc(C(C)(C)C)cn1**

bond  radicals formed                                    bond dissociation enthalpy (kJ/mol)
C-C   C[C](C)c1cnc(C(C)C)cn1 + methyl radical ([CH3])    317.4
C-C   methyl radical ([CH3]) + C[CH]c1cnc(C(C)(C)C)cn1   320.9
C-H   C[C](C)c1cnc(C(C)(C)C)cn1 + hydrogen atom ([H])    361.6
C-C   CC(C)c1cn[c]cn1 + tert-butyl radical (C[C](C)C)    403.9
C-C   isopropyl radical (C[CH]C) + CC(C)(C)c1cn[c]cn1    412.1
C-H   [CH2]C(C)(C)c1cnc(C(C)C)cn1 + hydrogen atom ([H])  428.1
C-H   [CH2]C(C)c1cnc(C(C)(C)C)cn1 + hydrogen atom ([H])  429.4
C-H   CC(C)c1cnc(C(C)(C)C)[c]n1 + hydrogen atom ([H])    441.8
C-H   CC(C)c1[c]nc(C(C)(C)C)cn1 + hydrogen atom ([H])    444.7

**CC(C)c1cnc(C(F)(F)F)cn1**

bond  radicals formed                                    bond dissociation enthalpy (kJ/mol)
C-C   methyl radical ([CH3]) + C[CH]c1cnc(C(F)(F)F)cn1   320.1
C-H   C[C](C)c1cnc(C(F)(F)F)cn1 + hydrogen atom ([H])    359.1
C-C   isopropyl radical (C[CH]C) + FC(F)(F)c1cn[c]cn1    417.1
C-H   [CH2]C(C)c1cnc(C(F)(F)F)cn1 + hydrogen atom ([H])  429.1
C-C   CC(C)c1cn[c]cn1 + F[C](F)F                         434.0
C-H   CC(C)c1[c]nc(C(F)(F)F)cn1 + hydrogen atom ([H])    450.9
C-H   CC(C)c1cnc(C(F)(F)F)[c]n1 + hydrogen atom ([H])    452.1
C-F   CC(C)c1cnc([C](F)F)cn1 + fluorine atom ([F])       495.9

**CC(C)c1cnc(C(N)=O)cn1**

bond  radicals formed                                  bond dissociation enthalpy (kJ/mol)
C-C   methyl radical ([CH3]) + C[CH]c1cnc(C(N)=O)cn1   318.0
C-H   C[C](C)c1cnc(C(N)=O)cn1 + hydrogen atom ([H])    357.1
C-C   isopropyl radical (C[CH]C) + NC(=O)c1cn[c]cn1    415.8
C-C   CC(C)c1cn[c]cn1 + N[C]=O                         416.1
C-H   [CH2]C(C)c1cnc(C(N)=O)cn1 + hydrogen atom ([H])  428.8
C-N   CC(C)c1cnc([C]=O)cn1 + amino radical ([NH2])     437.3
C-H   CC(C)c1[c]nc(C(N)=O)cn1 + hydrogen atom ([H])    450.9
C-H   CC(C)c1cnc(C(N)=O)[c]n1 + hydrogen atom ([H])    457.3
N-H   CC(C)c1cnc(C([NH])=O)cn1 + hydrogen atom ([H])   487.2

**CC(C)c1cnc(C2CC2)cn1**

bond  radicals formed                                 bond dissociation enthalpy (kJ/mol)
C-C   methyl radical ([CH3]) + C[CH]c1cnc(C2CC2)cn1   319.7
C-H   C[C](C)c1cnc(C2CC2)cn1 + hydrogen atom ([H])    359.9
C-C   isopropyl radical (C[CH]C) + [c]1cnc(C2CC2)cn1  413.6
C-H   CC(C)c1cnc([C]2CC2)cn1 + hydrogen atom ([H])    421.8
C-H   [CH2]C(C)c1cnc(C2CC2)cn1 + hydrogen atom ([H])  428.5
C-H   CC(C)c1cnc(C2CC2)[c]n1 + hydrogen atom ([H])    445.5
C-H   CC(C)c1[c]nc(C2CC2)cn1 + hydrogen atom ([H])    446.9
C-H   CC(C)c1cnc(C2[CH]C2)cn1 + hydrogen atom ([H])   456.0
C-C   CC(C)c1cn[c]cn1 + [CH]1CC1                      465.7